Electron affinities of radicals (computed, gas phase, 298.15 K, machine-learned potential, ±1.8 kJ/mol):

radical,anion,electron affinity (kJ/mol)
ClC1=CC=C(Br)[N]1,Clc1ccc(Br)[n-]1,265